Isomers (computed, isolated molecules, 298.15 K):

C14H13NO2 (±0.3 kcal/mol):

{"isomer": "O/N=C/c1ccccc1OCc1ccccc1", "relative_enthalpy_kcal_per_mol": 0.0}
{"isomer": "O/N=C\\c1ccccc1OCc1ccccc1", "relative_enthalpy_kcal_per_mol": 2.3}

C13H19N3OS2 (±0.8 kcal/mol):

{"isomer": "O=C(N[C@@]12CCSCN[C@H]1CCSC2)c1cc[nH]c1", "relative_enthalpy_kcal_per_mol": 0.0}
{"isomer": "CC(=O)N[C@@H]1C[C@@H]2NCC[C@@H]2[C@H]1CSc1ccns1", "relative_enthalpy_kcal_per_mol": 0.4}
{"isomer": "NC(=O)[C@@H]1CCN[C@@H](SC/C=C\\c2cncs2)CC1", "relative_enthalpy_kcal_per_mol": 9.7}
{"isomer": "O=C(Sc1nnsn1)[C@@]12CCCCC[C@H]1CCCC2", "relative_enthalpy_kcal_per_mol": 19.2}
{"isomer": "CC(=O)NC[C@@]12C[C@@H]([C@@H](C)c3cnns3)[C@@H]1CCS2", "relative_enthalpy_kcal_per_mol": 19.7}
{"isomer": "O[C@@H](c1cnnnc1)[C@@H]1CC[C@@H]2CCSC[C@H]2SC1", "relative_enthalpy_kcal_per_mol": 50.2}

C12H14FN (±0.2 kcal/mol):

{"isomer": "C=CCC/C(=N\\C)c1ccc(F)cc1", "relative_enthalpy_kcal_per_mol": 0.0}
{"isomer": "C=CCC/C(=N/C)c1ccc(F)cc1", "relative_enthalpy_kcal_per_mol": 0.2}

C10H12OS (±0.2 kcal/mol):

{"isomer": "CO[C@@H]1C[C@@H](S)c2ccccc21", "relative_enthalpy_kcal_per_mol": 0.0}
{"isomer": "CO[C@@H]1C[C@H](S)c2ccccc21", "relative_enthalpy_kcal_per_mol": 0.1}